Tautomeric equilibria, calculated (isolated molecules, 298.15 K, from a machine-learned potential, ±0.6 kcal/mol)

tautomer A: tautomer B, ΔH (A to B) (kcal/mol), ΔG (A to B) (kcal/mol), B at equilibrium (%)
c1ccc(CCCc2nnc[nH]2)nc1: c1ccc(CCCc2ncn[nH]2)nc1, -7.6, -7.5, >99
C1=CNC(=CCCc2nnc[nH]2)C=C1: c1ccc(CCCc2ncn[nH]2)nc1, -27.0, -26.6, >99
C1=CNC(=CCCc2nc[nH]n2)C=C1: c1ccc(CCCc2ncn[nH]2)nc1, -24.8, -24.0, >99
C1=NC(=CCCc2ccccn2)NN1: c1ccc(CCCc2ncn[nH]2)nc1, -35.9, -35.7, >99
c1ccc(CCc2ccc3ccc4[nH]cnc4c3c2)cc1: c1ccc(CCc2ccc3ccc4nc[nH]c4c3c2)cc1, -0.5, -0.3, 64
C1=CNC(=CCn2nc3cncnc3n2)C=C1: c1ccc(CCn2nc3cncnc3n2)nc1, -18.1, -18.0, >99
c1ccc(COC2Cc3nc[nH]c3S2)cc1: c1ccc(COC2Cc3[nH]cnc3S2)cc1, -0.3, 0.3, 36